Calculated conformers (isolated molecules, atoms numbered as in the SMILES, hydrogens last, machine-learned potential, ±0.4 kJ/mol)

C=C(NN)[C@@H]1C[C@H]1C(C)(C)CB(O)O:

| conformer | shape | ΔE (kJ/mol) |
| --- | --- | --- |
| 1 | C1-C2-N3-N4 -16°; C2-N3-N4-H18 -36°; C1-C2-C5-C6 94°; C6-C7-C8-C9 25°; C7-C8-C11-B12 56° | 0.0 |
| 2 | C1-C2-N3-N4 20°; C2-N3-N4-H18 34°; C1-C2-C5-C6 105°; C6-C7-C8-C9 158°; C7-C8-C11-B12 57° | 4.1 |
| 3 | C1-C2-N3-N4 13°; C2-N3-N4-H18 38°; C1-C2-C5-C6 -36°; C6-C7-C8-C9 40°; C7-C8-C11-B12 -58°; hydrogen bond N3-H···O13 2.12 Å | 5.1 |
| 4 | C1-C2-N3-N4 19°; C2-N3-N4-H18 -82°; C1-C2-C5-C6 104°; C6-C7-C8-C9 172°; C7-C8-C11-B12 -55° | 10.9 |
| 5 | C1-C2-N3-N4 -16°; C2-N3-N4-H18 81°; C1-C2-C5-C6 101°; C6-C7-C8-C9 39°; C7-C8-C11-B12 179° | 11.0 |

C=C(NN)c1ccc(P(C)C)c(SC)c1:

| conformer | shape | ΔE (kJ/mol) |
| --- | --- | --- |
| 1 | C1-C2-N3-N4 -15°; C2-N3-N4-H19 80°; C1-C2-C5-C6 38°; C7-C8-P9-C10 103°; C8-C12-S13-C14 -83° | 0.0 |
| 2 | C1-C2-N3-N4 20°; C2-N3-N4-H19 34°; C1-C2-C5-C6 -133°; C7-C8-P9-C10 -102°; C8-C12-S13-C14 83° | 5.5 |
| 3 | C1-C2-N3-N4 -126°; C2-N3-N4-H19 30°; C1-C2-C5-C6 38°; C7-C8-P9-C10 -2°; C8-C12-S13-C14 83° | 9.2 |
| 4 | C1-C2-N3-N4 14°; C2-N3-N4-H19 36°; C1-C2-C5-C6 143°; C7-C8-P9-C10 -130°; C8-C12-S13-C14 -107° | 14.3 |

C=C(NNC=O)c1nncnc1SC:

| conformer | shape | ΔE (kJ/mol) |
| --- | --- | --- |
| 1 | C1-C2-N3-N4 17°; C2-N3-N4-C5 -100°; N3-N4-C5-O6 168°; C1-C2-C7-N8 -145°; N11-C12-S13-C14 -4° | 0.0 |
| 2 | C1-C2-N3-N4 -15°; C2-N3-N4-C5 -67°; N3-N4-C5-O6 174°; C1-C2-C7-N8 147°; N11-C12-S13-C14 4° | 5.6 |